Calculated positions (nm) and forces (kJ/mol/nm, ±9), distorted molecules. Atoms in the order of the SMILES, hydrogens last

**C#CC[C@@H]1CC[C@H](C#CC)C1**

Energy above the relaxed shape: 49.9 kJ/mol

atom	x (nm)	y (nm)	z (nm)	Fx (kJ/mol/nm)	Fy (kJ/mol/nm)	Fz (kJ/mol/nm)
C1	0.3179	-0.1362	0.0631	54	32	-6
C2	0.2137	-0.1964	0.0702	-43	-34	7
C3	0.0856	-0.2668	0.0765	9	6	-35
C4	-0.0279	-0.1892	0.0088	-164	-77	-63
C5	0.0008	-0.1543	-0.1395	-2216	-1278	-1842
C6	-0.0078	-0.0016	-0.1489	-169	-78	-112
C7	-0.1054	0.0359	-0.0367	-32	22	-1
C8	-0.1073	0.1779	-0.0032	10	-55	-10
C9	-0.1066	0.2952	0.0252	0	45	5
C10	-0.1064	0.4373	0.0591	20	1	-13
C11	-0.0582	-0.0550	0.0773	20	-14	-18
H12	0.4104	-0.0843	0.0578	-10	-1	0
H13	0.0968	-0.3643	0.0287	2	-3	0
H14	0.0603	-0.2853	0.1810	-3	4	-3
H15	-0.1167	-0.2525	0.0142	38	23	18
H16	-0.0891	-0.2096	-0.2168	2584	1556	2166
H17	0.0983	-0.1910	-0.1713	-140	-101	-131
H18	-0.0399	0.0342	-0.2465	15	6	17
H19	0.0891	0.0434	-0.1265	19	-52	9
H20	-0.2062	0.0054	-0.0666	24	-1	-3
H21	-0.2051	0.4693	0.0916	-14	5	6
H22	-0.0360	0.4576	0.1396	0	0	2
H23	-0.0778	0.4976	-0.0269	-4	-8	8
H24	-0.1311	-0.0638	0.1576	-1	-5	-5
H25	0.0335	-0.0129	0.1191	4	9	5

**COCc1ccc(C(C)(C)C)[nH]1**

Energy above the relaxed shape: 15.3 kJ/mol

atom	x (nm)	y (nm)	z (nm)	Fx (kJ/mol/nm)	Fy (kJ/mol/nm)	Fz (kJ/mol/nm)
C1	-0.1921	0.1899	-0.2628	39	-2	-15
O2	-0.1452	0.0655	-0.3110	0	34	-6
C3	-0.1988	-0.0436	-0.2379	4	-22	15
C4	-0.1506	-0.0473	-0.0970	19	-9	-12
C5	-0.2166	-0.0621	0.0223	-21	3	-2
C6	-0.1188	-0.0603	0.1258	29	12	-17
C7	0.0044	-0.0431	0.0668	9	11	-15
C8	0.1422	-0.0286	0.1253	-71	-121	31
C9	0.2361	-0.1341	0.0661	1	-7	-22
C10	0.1355	-0.0471	0.2766	-764	-2045	484
C11	0.1972	0.1112	0.0943	-9	-4	42
N12	-0.0168	-0.0366	-0.0688	-47	-6	46
H13	-0.1638	0.2056	-0.1584	-6	0	3
H14	-0.3010	0.1962	-0.2709	-10	-4	0
H15	-0.1468	0.2668	-0.3247	-14	-7	9
H16	-0.1674	-0.1323	-0.2928	-3	4	1
H17	-0.3082	-0.0404	-0.2376	-9	0	-6
H18	-0.3231	-0.0735	0.0339	11	-2	-3
H19	-0.1369	-0.0697	0.2314	-3	-6	14
H20	0.2455	-0.1233	-0.0421	3	4	0
H21	0.1992	-0.2345	0.0868	-4	6	6
H22	0.3358	-0.1242	0.1091	7	-1	5
H23	0.2350	-0.0357	0.3196	-19	-88	26
H24	0.0699	0.0271	0.3221	-38	-78	28
H25	0.0945	-0.1562	0.3048	869	2318	-587
H26	0.2968	0.1229	0.1372	16	6	1
H27	0.2048	0.1282	-0.0132	-5	-7	5
H28	0.1321	0.1879	0.1362	2	8	-5
H29	0.0533	-0.0183	-0.1382	15	5	-25

**COc1cc([Si](C)(C)C)[nH]n1**

Energy above the relaxed shape: 169.9 kJ/mol

atom	x (nm)	y (nm)	z (nm)	Fx (kJ/mol/nm)	Fy (kJ/mol/nm)	Fz (kJ/mol/nm)
C1	-0.0644	-0.4015	-0.2188	1868	-1751	-2445
O2	-0.0794	-0.2652	-0.2380	-643	1702	1114
C3	-0.0424	-0.1882	-0.1262	-3500	1968	-8409
C4	-0.0551	-0.0479	-0.1306	620	2098	2651
C5	0.0007	-0.0092	-0.0020	-537	-2020	-933
Si6	0.0175	0.1543	0.0926	1737	644	-4197
C7	-0.0458	0.2851	-0.0377	119	-1812	1033
C8	0.2050	0.1849	0.1160	-1364	-537	1572
C9	-0.0737	0.1498	0.2423	-391	3219	1095
N10	0.0409	-0.1311	0.0567	-888	589	-2106
N11	0.0126	-0.2400	-0.0336	3985	-1807	8537
H12	0.0464	-0.4200	-0.2093	-1058	-306	168
H13	-0.1167	-0.4456	-0.1372	-431	50	796
H14	-0.0978	-0.4555	-0.3152	374	1027	1382
H15	-0.1007	0.0225	-0.2029	427	-951	520
H16	-0.1494	0.2616	-0.0651	115	558	258
H17	-0.0264	0.3807	0.0047	-508	996	285
H18	0.0125	0.2813	-0.1276	425	-293	-443
H19	0.2143	0.2840	0.1644	371	-503	-301
H20	0.2422	0.1047	0.1841	-28	694	-265
H21	0.2585	0.1755	0.0243	327	229	-638
H22	-0.0366	0.0777	0.3065	344	-1340	1497
H23	-0.1759	0.1433	0.2220	-1638	-811	-252
H24	-0.0712	0.2528	0.2900	464	-1107	-205
H25	0.0814	-0.1407	0.1494	-186	-537	-716

**FC(F)[C@@H]1CCC=C[C@H]1Br**

Energy above the relaxed shape: 29.0 kJ/mol

atom	x (nm)	y (nm)	z (nm)	Fx (kJ/mol/nm)	Fy (kJ/mol/nm)	Fz (kJ/mol/nm)
F1	0.0565	-0.0186	-0.2737	-423	1195	868
C2	0.0091	0.0927	-0.2020	16	-420	271
F3	0.1017	0.1916	-0.2115	-33	-214	-340
C4	-0.0105	0.0606	-0.0535	1394	-2808	-2255
C5	0.1240	0.0067	0.0049	-1843	669	1500
C6	0.1018	-0.0062	0.1577	1233	-1678	-178
C7	-0.0252	-0.0802	0.1898	253	376	-490
C8	-0.1231	-0.0979	0.1012	-57	-411	-62
C9	-0.1204	-0.0464	-0.0394	924	-75	647
Br10	-0.2934	0.0272	-0.0783	-630	368	-214
H11	-0.0839	0.1254	-0.2484	200	-33	-254
H12	-0.0377	0.1473	-0.0044	-646	1752	933
H13	0.1462	-0.0888	-0.0361	213	-729	-416
H14	0.2046	0.0746	-0.0122	422	415	-367
H15	0.1901	-0.0633	0.2020	-1041	670	-414
H16	0.1012	0.0893	0.2056	42	746	259
H17	-0.0370	-0.1204	0.2884	-15	-145	336
H18	-0.2085	-0.1580	0.1282	-194	-4	51
H19	-0.1104	-0.1291	-0.1109	181	326	124

**CS(=O)(=O)[C@@H]1C=CCC[C@H]1OC(F)(F)F**

Energy above the relaxed shape: 42.7 kJ/mol

atom	x (nm)	y (nm)	z (nm)	Fx (kJ/mol/nm)	Fy (kJ/mol/nm)	Fz (kJ/mol/nm)
C1	0.1175	0.0794	-0.2679	-1866	1156	1169
S2	0.0992	-0.0735	-0.1792	159	2198	186
O3	0.2242	-0.1361	-0.1899	1776	-1304	130
O4	-0.0180	-0.1364	-0.2251	-1534	-905	-437
C5	0.0767	-0.0209	-0.0062	1354	362	-659
C6	0.1155	-0.1330	0.0824	635	-986	696
C7	0.0341	-0.1945	0.1698	-685	1574	-1198
C8	-0.1105	-0.1513	0.1804	648	-2188	460
C9	-0.1527	-0.0825	0.0574	-1731	1685	-110
C10	-0.0597	0.0310	0.0187	-1522	-365	-822
O11	-0.0594	0.1232	0.1250	234	2011	850
C12	-0.0617	0.2560	0.0887	-761	-1533	102
F13	0.0354	0.2834	0.0009	-323	286	47
F14	-0.1817	0.2857	0.0307	1134	89	327
F15	-0.0464	0.3303	0.1962	-74	-175	-365
H16	0.2036	0.1346	-0.2323	142	-107	-22
H17	0.1229	0.0574	-0.3725	122	-278	-488
H18	0.0235	0.1410	-0.2485	1174	-670	-341
H19	0.1498	0.0619	0.0033	-209	-407	-11
H20	0.2190	-0.1660	0.0751	-178	136	-10
H21	0.0706	-0.2684	0.2345	479	-886	654
H22	-0.1746	-0.2411	0.1970	404	569	-68
H23	-0.1198	-0.0911	0.2678	-249	608	643
H24	-0.1614	-0.1492	-0.0265	20	-321	-314
H25	-0.2528	-0.0355	0.0764	647	-424	-374
H26	-0.1030	0.0805	-0.0688	202	-124	-45

**CC(=O)C/C=C\C(=O)CS**

Energy above the relaxed shape: 91.3 kJ/mol

atom	x (nm)	y (nm)	z (nm)	Fx (kJ/mol/nm)	Fy (kJ/mol/nm)	Fz (kJ/mol/nm)
C1	0.2561	-0.0937	-0.0572	220	-180	-1732
C2	0.1167	-0.1149	-0.0164	-749	968	4028
O3	0.0871	-0.1118	0.1057	539	-408	-2538
C4	0.0125	-0.1282	-0.1218	-897	-4443	2340
C5	-0.1273	-0.1063	-0.0735	-1029	2246	730
C6	-0.1731	0.0096	-0.0140	2337	-1179	-1463
C7	-0.0863	0.1243	0.0106	3020	1151	412
O8	0.0259	0.1391	-0.0424	-1654	-452	171
C9	-0.1183	0.2269	0.1215	-3086	-4213	-1006
S10	-0.1397	0.1353	0.2755	998	-446	238
H11	0.2631	0.0029	-0.1075	-18	280	415
H12	0.3267	-0.1051	0.0218	256	75	532
H13	0.2804	-0.1606	-0.1397	147	-361	57
H14	0.0261	-0.2395	-0.1537	-400	1630	235
H15	0.0384	-0.0716	-0.1999	778	2166	-2967
H16	-0.2047	-0.1793	-0.0866	106	-555	-171
H17	-0.2716	0.0248	0.0137	-1776	-259	519
H18	-0.0495	0.2995	0.1213	2180	2609	98
H19	-0.2207	0.2532	0.1015	-330	1007	-27
H20	-0.0252	0.0602	0.2635	-639	363	132

**C#CC=C=CC(N)=O**

Energy above the relaxed shape: 316.7 kJ/mol

atom	x (nm)	y (nm)	z (nm)	Fx (kJ/mol/nm)	Fy (kJ/mol/nm)	Fz (kJ/mol/nm)
C1	0.0361	0.0604	-0.3228	903	4928	-7825
C2	0.0208	-0.0142	-0.2349	-75	1395	-1619
C3	0.0061	-0.0887	-0.1305	6090	-8277	-4319
C4	-0.0488	-0.0750	-0.0269	-6153	2868	13448
C5	-0.1034	-0.0461	0.0985	-1785	-1530	-4755
C6	-0.0481	0.0255	0.2084	4842	639	1218
N7	0.0901	0.0555	0.2034	265	-1903	-6244
O8	-0.0988	0.0456	0.3142	-2478	320	1347
H9	0.0457	0.1213	-0.4309	-270	-1953	3818
H10	0.0686	-0.1956	-0.1398	-1421	2166	224
H11	-0.2138	-0.0654	0.1084	1288	-46	23
H12	0.1345	0.1172	0.2669	16	487	360
H13	0.1338	0.0414	0.0939	-1222	906	4323

**Oc1nccc(-c2ccccc2)n1**

Energy above the relaxed shape: 44.0 kJ/mol

atom	x (nm)	y (nm)	z (nm)	Fx (kJ/mol/nm)	Fy (kJ/mol/nm)	Fz (kJ/mol/nm)
O1	0.2091	0.2248	-0.2605	1166	1702	-396
C2	0.1612	0.2066	-0.1393	-578	-201	1605
N3	0.1862	0.2977	-0.0450	165	205	-740
C4	0.1345	0.2750	0.0767	79	-1177	-699
C5	0.0624	0.1614	0.1048	9	-283	-1479
C6	0.0418	0.0719	-0.0056	-806	-39	2695
C7	-0.0354	-0.0526	0.0120	-758	-1623	-70
C8	-0.1271	-0.0725	0.1191	1746	2402	-636
C9	-0.1956	-0.1873	0.1314	-1710	-2262	274
C10	-0.1809	-0.2930	0.0363	-937	227	2173
C11	-0.0899	-0.2773	-0.0635	-504	-2423	-1948
C12	-0.0224	-0.1612	-0.0792	2019	2660	-555
N13	0.0908	0.0942	-0.1225	859	507	-2014
H14	0.2593	0.3112	-0.2548	-735	-1303	-222
H15	0.1606	0.3432	0.1530	109	771	570
H16	0.0256	0.1418	0.2020	-241	-175	597
H17	-0.1404	0.0114	0.1882	-140	-489	-93
H18	-0.2680	-0.1975	0.2149	545	-50	-683
H19	-0.2382	-0.3859	0.0511	350	576	-222
H20	-0.0799	-0.3598	-0.1409	52	1106	1059
H21	0.0489	-0.1477	-0.1639	-690	-130	782